Computed electron affinities of radicals (gas phase, 298.15 K, ±3 kJ/mol):

radical: anion; electron affinity (kJ/mol)
- [NH]c1ccc(C(O)=CC(=O)CC(=O)O)cc1: [NH-]c1ccc(C(O)=CC(=O)CC(=O)O)cc1; 304.1
- Nc1ccc(C([O])=CC(=O)CC(=O)O)cc1: Nc1ccc(C([O-])=CC(=O)CC(=O)O)cc1; 346.2
- Nc1ccc(C(O)=CC(=O)[CH]C(=O)O)cc1: Nc1ccc(C(O)=CC(=O)[CH-]C(=O)O)cc1; 331.8
- Nc1ccc(C(O)=CC(=O)CC([O])=O)cc1: Nc1ccc(C(O)=CC(=O)CC(=O)[O-])cc1; 369.8